Computed conformers of CCOC[C@H](C)[C@H]1CC[C@H](/C=N/[C@@H]2CSc3cccc(C)c32)O1 (gas phase, atoms numbered as in the SMILES, hydrogens last, ±0.4 kJ/mol):

conformer: shape | ΔE (kJ/mol)
1: C1-C2-O3-C4 71°; C2-O3-C4-C5 173°; O3-C4-C5-C6 -62°; C4-C5-C7-C8 -176°; C9-C10-C11-N12 110° | 0.00
2: C1-C2-O3-C4 178°; C2-O3-C4-C5 -178°; O3-C4-C5-C6 -61°; C4-C5-C7-C8 -175°; C9-C10-C11-N12 23° | 2.85
3: C1-C2-O3-C4 -74°; C2-O3-C4-C5 -173°; O3-C4-C5-C6 64°; C4-C5-C7-C8 78°; C9-C10-C11-N12 110° | 3.16
4: C1-C2-O3-C4 177°; C2-O3-C4-C5 -177°; O3-C4-C5-C6 -177°; C4-C5-C7-C8 -77°; C9-C10-C11-N12 105° | 3.85
5: C1-C2-O3-C4 -169°; C2-O3-C4-C5 -74°; O3-C4-C5-C6 -58°; C4-C5-C7-C8 -178°; C9-C10-C11-N12 111° | 7.84